**Proton affinities (computed, isolated molecules, 298.15 K, ±2 kJ/mol)**

**CS(=O)(=O)C(=Cc1ccc([N+](=O)[O-])cc1)C1CC1**

ion formed,atom,proton affinity (kJ/mol)
CS(=O)(=[OH+])C(=Cc1ccc([N+](=O)[O-])cc1)C1CC1,O,824

**CS(=O)(=O)C(=Cc1ccccc1)C1CC1**

ion formed,atom,proton affinity (kJ/mol)
CS(=O)(=[OH+])C(=Cc1ccccc1)C1CC1,O,849

**CS(=O)C(=CCCl)C1CC1**

ion formed,atom,proton affinity (kJ/mol)
CS(=[OH+])C(=CCCl)C1CC1,O,900

**CS(=O)C(=Cc1ccc(Cl)cc1)C1CC1**

ion formed,atom,proton affinity (kJ/mol)
CS(=[OH+])C(=Cc1ccc(Cl)cc1)C1CC1,O,916

**CS(=O)C=C(N)C1CC1**

ion formed,atom,proton affinity (kJ/mol)
CS(=[OH+])C=C(N)C1CC1,O,943
CS(=O)C=C([NH3+])C1CC1,N,913

**CSC=C(B(O)O)C1CC1**

ion formed,atom,proton affinity (kJ/mol)
C[SH+]C=C(B(O)O)C1CC1,S,848
CSC=C(B(O)[OH2+])C1CC1,O,806